# Reaction enthalpies from bond strengths, calculated (isolated molecules, 298.15 K, bond dissociation enthalpies in kJ/mol, machine-learned potential, ±3 kJ/mol)

CSc1ccc2ccc(C(F)(F)F)nc2c1 + hydrogen bromide (Br) → FC(F)(F)c1ccc2ccc(Br)cc2n1 + methanethiol (CS)
Broken: C-S in CSc1ccc2ccc(C(F)(F)F)nc2c1 367.3, Br-H in hydrogen bromide (Br) 364.7
Formed: C-Br in FC(F)(F)c1ccc2ccc(Br)cc2n1 342.1, S-H in methanethiol (CS) 360.3
ΔH = 732.0 - 702.4 = 29.6 kJ/mol